## Bond lengths and angles (calculated, gas phase, atoms numbered as in the SMILES, hydrogens last)

### C=C[C@H](CC(=O)O)OC=N

bond: length (Å)
- C1=C2: 1.330
- C2-C3: 1.491
- C3-C4: 1.540
- C4-C5: 1.518
- C5=O6: 1.201
- C5-O7: 1.339
- C3-O8: 1.450
- O8-C9: 1.327
- C9=N10: 1.272
- C1-H11: 1.080
- C1-H12: 1.082
- C2-H13: 1.084
- C3-H14: 1.090
- C4-H15: 1.086
- C4-H16: 1.090
- O7-H17: 0.983
- C9-H18: 1.086
- N10-H19: 1.013

angle: value (degrees)
- C1-C2-C3: 122.7
- C2-C3-C4: 112.2
- C2-C3-O8: 106.3
- C4-C3-O8: 110.5
- C3-C4-C5: 112.1
- C4-C5-O6: 123.5
- C4-C5-O7: 114.7
- O6-C5-O7: 121.8
- C3-O8-C9: 116.0
- O8-C9-N10: 123.9

### O=[N+]([O-])C/C(O)=C\c1ccccc1

bond: length (Å)
- O1=N2: 1.215
- N2-O3: 1.229
- N2-C4: 1.501
- C4-C5: 1.496
- C5-O6: 1.363
- C5=C7: 1.339
- C7-C8: 1.471
- C8:C9: 1.399
- C9:C10: 1.391
- C10:C11: 1.390
- C11:C12: 1.392
- C12:C13: 1.388
- C13:C8: 1.399
- C4-H14: 1.089
- C4-H15: 1.082
- O6-H16: 0.966
- C7-H17: 1.084
- C9-H18: 1.082
- C10-H19: 1.081
- C11-H20: 1.081
- C12-H21: 1.081
- C13-H22: 1.082

angle: value (degrees)
- O1-N2-O3: 125.2
- O1-N2-C4: 118.7
- O3-N2-C4: 116.0
- N2-C4-C5: 110.0
- C4-C5-O6: 115.5
- C4-C5-C7: 124.4
- O6-C5-C7: 119.8
- C5-C7-C8: 126.8
- C7-C8-C9: 122.6
- C7-C8-C13: 119.0
- C9-C8-C13: 118.4
- C8-C9-C10: 120.6
- C9-C10-C11: 120.3
- C10-C11-C12: 119.6

### C[Si](C)(C)[C@H](O)/C=C/C(=O)O

bond: length (Å)
- C1-Si2: 1.866
- Si2-C3: 1.861
- Si2-C4: 1.862
- Si2-C5: 1.914
- C5-O6: 1.425
- C5-C7: 1.482
- C7=C8: 1.338
- C8-C9: 1.472
- C9=O10: 1.206
- C9-O11: 1.352
- C1-H12: 1.091
- C1-H13: 1.091
- C1-H14: 1.091
- C3-H15: 1.091
- C3-H16: 1.090
- C3-H17: 1.090
- C4-H18: 1.090
- C4-H19: 1.091
- C4-H20: 1.091
- C5-H21: 1.099
- O6-H22: 0.961
- C7-H23: 1.085
- C8-H24: 1.080
- O11-H25: 0.965

angle: value (degrees)
- C1-Si2-C3: 111.4
- C1-Si2-C4: 111.1
- C1-Si2-C5: 107.8
- C3-Si2-C4: 111.3
- C3-Si2-C5: 107.9
- C4-Si2-C5: 107.2
- Si2-C5-O6: 105.9
- Si2-C5-C7: 111.0
- O6-C5-C7: 113.7
- C5-C7-C8: 125.1
- C7-C8-C9: 119.8
- C8-C9-O10: 126.3
- C8-C9-O11: 111.4
- O10-C9-O11: 122.3